## Geometry and vibrations, computed (isolated molecules, Å, at the energy minimum)

### C#C[C@@H]1C[C@@](S)(Cc2ccnc3cnncc23)C[C@@H]1OC1CCC1, C19H21N3OS

Harmonic vibrations (cm^-1): 14, 26, 35, 42, 55, 81, 82, 109, 132, 152, 165, 173, 178, 192, 234, 262, 278, 297, 316, 346, 368, 378, 402, 422, 446, 456, 473, 489, 516, 528, 534, 584, 622, 638, 649, 652, 655, 664, 701, 745, 767, 776, 797, 813, 827, 841, 850, 869, 882, 890, 910, 915, 920, 925, 930, 953, 959, 965, 986, 996, 1000, 1030, 1045, 1067, 1077, 1084, 1106, 1119, 1142, 1144, 1170, 1188, 1197, 1202, 1211, 1241, 1251, 1256, 1259, 1264, 1270, 1274, 1277, 1295, 1308, 1313, 1321, 1324, 1336, 1348, 1353, 1381, 1384, 1388, 1424, 1455, 1465, 1479, 1482, 1491, 1492, 1497, 1504, 1518, 1601, 1631, 1640, 2174, 2692, 2969, 3012, 3044, 3056, 3059, 3073, 3074, 3077, 3079, 3095, 3117, 3119, 3130, 3135, 3147, 3170, 3182, 3189, 3200, 3465
Zero-point energy: 229.3 kcal/mol
Entropy at 298.15 K (vibrations below 60 cm^-1 counted as 60): 638.2 J/(mol K)
Rotational constants (GHz): 0.301, 0.171, 0.118

45
C19H21N3OS
C -0.0107 4.2389 1.8162
C -0.4703 3.3848 1.1007
C -1.0325 2.3418 0.2467
C -2.0931 1.4905 0.9829
C -1.3645 0.2099 1.4983
S -1.6025 0.1465 3.3041
C -1.9935 -1.0214 0.8016
C -1.3596 -2.3458 1.1174
C -1.7551 -3.0816 2.2121
C -1.1305 -4.3112 2.5130
N -0.1632 -4.8488 1.8007
C 0.2177 -4.1495 0.7035
C 1.2427 -4.6786 -0.1270
N 1.6816 -4.1062 -1.2165
N 1.1293 -2.9196 -1.6129
C 0.1887 -2.3726 -0.8871
C -0.3359 -2.9215 0.3168
C 0.1038 0.4221 1.1121
C 0.0372 1.2878 -0.1316
O 1.3088 1.7742 -0.4431
C 1.3502 2.4713 -1.6651
C 1.1253 1.6882 -2.9763
C 2.2678 2.5355 -3.5849
C 2.7563 2.8243 -2.1465
H 0.3984 4.9892 2.4457
H -1.4629 2.8096 -0.6391
H -2.5495 2.0572 1.7917
H -2.8881 1.2040 0.2944
H -0.7456 -0.8526 3.5516
H -1.9630 -0.8461 -0.2759
H -3.0450 -1.0572 1.0874
H -2.5468 -2.7201 2.8531
H -1.4512 -4.8695 3.3839
H 1.7009 -5.6199 0.1478
H -0.1882 -1.4358 -1.2760
H 0.6517 -0.5056 0.9591
H 0.6161 0.9967 1.8834
H -0.3604 0.7184 -0.9841
H 0.7114 3.3601 -1.6198
H 1.4379 0.6517 -2.8457
H 0.1458 1.7250 -3.4490
H 2.9562 2.0347 -4.2589
H 1.8856 3.4333 -4.0663
H 3.4523 2.0578 -1.8098
H 3.1464 3.8101 -1.9089

### C#C[C@@H]1C[C@](S)(Cc2ccnc3cnncc23)C[C@@H]1OC1CCC1, C19H21N3OS

Harmonic vibrations (cm^-1): 26, 34, 37, 41, 77, 79, 97, 117, 130, 148, 169, 177, 185, 216, 219, 246, 260, 289, 316, 339, 350, 372, 414, 427, 445, 456, 475, 484, 514, 529, 537, 591, 619, 634, 648, 651, 657, 662, 695, 740, 770, 781, 794, 810, 830, 841, 851, 869, 881, 899, 902, 917, 929, 932, 940, 954, 955, 978, 989, 998, 1008, 1017, 1050, 1058, 1072, 1083, 1095, 1119, 1126, 1155, 1178, 1186, 1192, 1201, 1214, 1241, 1246, 1253, 1260, 1264, 1265, 1273, 1278, 1303, 1306, 1311, 1320, 1324, 1338, 1343, 1354, 1377, 1385, 1388, 1429, 1460, 1466, 1480, 1484, 1492, 1494, 1497, 1502, 1519, 1601, 1632, 1640, 2168, 2694, 2966, 2998, 3049, 3055, 3066, 3072, 3074, 3077, 3083, 3105, 3126, 3130, 3133, 3134, 3146, 3170, 3180, 3189, 3193, 3455
Zero-point energy: 229.4 kcal/mol
Entropy at 298.15 K (vibrations below 60 cm^-1 counted as 60): 635.5 J/(mol K)
Rotational constants (GHz): 0.462, 0.123, 0.103

45
C19H21N3OS
C 0.1889 -1.3513 2.2610
C 0.4315 -0.3965 1.5648
C 0.7091 0.7610 0.7162
C -0.3933 1.0165 -0.3238
C -0.1101 0.0296 -1.4881
S -0.3253 0.8578 -3.1104
C -1.0265 -1.2138 -1.4834
C -2.4854 -0.9666 -1.7541
C -2.9666 -0.9264 -3.0436
C -4.3301 -0.6659 -3.2940
N -5.2322 -0.4637 -2.3576
C -4.7805 -0.5354 -1.0813
C -5.7044 -0.3570 -0.0165
N -5.3941 -0.4254 1.2509
N -4.1011 -0.6944 1.6059
C -3.1953 -0.8577 0.6749
C -3.4475 -0.7829 -0.7246
C 1.3519 -0.4269 -1.2674
C 1.9188 0.5119 -0.2145
O 3.0539 -0.0587 0.3715
C 3.8047 0.8353 1.1569
C 3.3418 1.1839 2.5895
C 4.8256 1.0879 3.0119
C 5.0795 0.2342 1.7481
H -0.0262 -2.1824 2.8867
H 0.8586 1.6333 1.3522
H -1.3974 0.9197 0.0822
H -0.2916 2.0386 -0.6856
H 0.7418 1.6560 -2.9830
H -0.6462 -1.9004 -2.2419
H -0.8945 -1.6992 -0.5164
H -2.3028 -1.0908 -3.8814
H -4.6825 -0.6241 -4.3171
H -6.7399 -0.1524 -0.2550
H -2.2002 -1.0638 1.0483
H 1.9347 -0.4355 -2.1844
H 1.3689 -1.4334 -0.8445
H 2.1800 1.4812 -0.6632
H 4.0173 1.7455 0.5835
H 2.8176 2.1235 2.7523
H 2.7601 0.3591 2.9982
H 5.3236 2.0535 2.9502
H 5.0437 0.6360 3.9749
H 4.9126 -0.8224 1.9514
H 6.0093 0.3626 1.2004

### C#C[C@@H]1C[C@](S)(Cc2ccnc3cnncc23)C[C@H]1OC1CCC1, C19H21N3OS

Harmonic vibrations (cm^-1): 15, 31, 34, 42, 58, 64, 96, 106, 130, 140, 159, 177, 192, 212, 218, 248, 303, 320, 339, 355, 374, 391, 409, 417, 445, 455, 479, 495, 516, 532, 548, 569, 586, 605, 637, 639, 649, 655, 677, 715, 767, 772, 794, 828, 840, 854, 871, 881, 902, 916, 922, 926, 930, 932, 953, 956, 963, 968, 984, 995, 1000, 1035, 1037, 1062, 1081, 1093, 1103, 1118, 1143, 1149, 1156, 1176, 1196, 1200, 1210, 1222, 1252, 1254, 1264, 1266, 1271, 1273, 1278, 1295, 1307, 1312, 1314, 1325, 1339, 1340, 1354, 1373, 1387, 1389, 1422, 1455, 1465, 1470, 1479, 1483, 1490, 1492, 1497, 1518, 1602, 1631, 1641, 2175, 2682, 3008, 3026, 3040, 3047, 3051, 3066, 3070, 3074, 3079, 3096, 3109, 3123, 3128, 3134, 3147, 3170, 3184, 3189, 3198, 3462
Zero-point energy: 229.4 kcal/mol
Entropy at 298.15 K (vibrations below 60 cm^-1 counted as 60): 638.4 J/(mol K)
Rotational constants (GHz): 0.488, 0.113, 0.099

45
C19H21N3OS
C 2.9248 -2.4811 -1.6243
C 1.9070 -1.9000 -1.3413
C 0.6921 -1.1839 -0.9744
C 0.9372 0.2841 -0.5957
C -0.2628 0.6388 0.2867
S -1.7850 0.8569 -0.7277
C -0.0748 1.9061 1.1340
C 0.0935 3.1696 0.3353
C -0.9981 3.9047 -0.0668
C -0.8320 5.0568 -0.8649
N 0.3313 5.5206 -1.2682
C 1.4182 4.8245 -0.8523
C 2.7102 5.2808 -1.2289
N 3.8296 4.7076 -0.8741
N 3.7847 3.5989 -0.0762
C 2.6260 3.1179 0.2947
C 1.3636 3.6683 -0.0618
C -0.3758 -0.6134 1.1622
C -0.0527 -1.7997 0.2372
O -1.2141 -2.4455 -0.2627
C -1.7550 -3.3794 0.6416
C -1.0004 -4.7051 0.8718
C -2.3796 -5.4051 0.8486
C -2.9394 -4.1763 0.0946
H 3.8189 -2.9902 -1.8861
H -0.0063 -1.2238 -1.8117
H 1.8512 0.3484 0.0004
H 1.0473 0.9283 -1.4654
H -2.0794 -0.4476 -0.8093
H 0.7928 1.7461 1.7765
H -0.9452 2.0120 1.7829
H -1.9959 3.6011 0.2178
H -1.7064 5.6117 -1.1817
H 2.7897 6.1629 -1.8508
H 2.6873 2.2435 0.9286
H 0.3877 -0.5497 1.9429
H -1.3471 -0.7129 1.6443
H 0.5738 -2.5369 0.7440
H -2.0023 -2.8990 1.5948
H -0.3806 -4.8088 1.7593
H -0.4204 -4.9511 -0.0172
H -2.8030 -5.4878 1.8475
H -2.4433 -6.3695 0.3540
H -3.9436 -3.8298 0.3239
H -2.8239 -4.2930 -0.9819

### C#C[C@@H]1C[C@@H]2CCCC[C@@H]2[C@H](S)C1, C12H18S

Harmonic vibrations (cm^-1): 73, 107, 126, 158, 173, 185, 196, 256, 290, 297, 333, 362, 370, 416, 470, 490, 512, 524, 597, 620, 646, 648, 783, 787, 830, 853, 864, 867, 901, 911, 952, 963, 976, 1008, 1032, 1039, 1069, 1088, 1107, 1115, 1134, 1167, 1171, 1176, 1212, 1246, 1264, 1281, 1289, 1296, 1312, 1334, 1339, 1352, 1362, 1366, 1375, 1384, 1390, 1394, 1408, 1420, 1486, 1489, 1496, 1499, 1506, 1515, 2170, 2696, 2990, 2998, 3014, 3015, 3020, 3031, 3036, 3039, 3046, 3052, 3065, 3076, 3081, 3091, 3095, 3101, 3463
Zero-point energy: 171.2 kcal/mol
Entropy at 298.15 K (vibrations below 60 cm^-1 counted as 60): 458.1 J/(mol K)
Rotational constants (GHz): 0.754, 0.635, 0.398

31
C12H18S
C -4.3541 -0.3897 -0.8325
C -3.2042 -0.7096 -0.6597
C -1.7997 -1.0595 -0.4521
C -1.2127 -0.3009 0.7433
C 0.2616 -0.6441 0.9523
C 0.8582 0.0842 2.1580
C 1.0284 1.5804 1.9133
C 1.8516 1.8307 0.6550
C 1.2365 1.1402 -0.5588
C 1.0905 -0.3615 -0.3136
C 0.4852 -1.1473 -1.4812
S 1.3648 -0.9360 -3.0630
C -0.9793 -0.7951 -1.7209
H -5.3684 -0.1164 -0.9845
H -1.7473 -2.1316 -0.2346
H -1.3463 0.7686 0.5724
H -1.7786 -0.5481 1.6433
H 0.3157 -1.7214 1.1483
H 1.8399 -0.3480 2.3738
H 0.2347 -0.0919 3.0374
H 0.0500 2.0558 1.8077
H 1.5064 2.0427 2.7781
H 2.8654 1.4474 0.8084
H 1.9440 2.9014 0.4678
H 0.2622 1.5881 -0.7698
H 1.8506 1.3053 -1.4435
H 2.0979 -0.7590 -0.1387
H 0.5368 -2.2099 -1.2318
H 2.5629 -1.3425 -2.6263
H -1.3762 -1.3876 -2.5455
H -1.0765 0.2553 -2.0027

### C#C[C@@H]1C[C@@H]2CCCC[C@H]2[C@@H](S)C1, C12H18S

Harmonic vibrations (cm^-1): 69, 102, 117, 123, 164, 183, 208, 254, 295, 318, 350, 356, 362, 426, 458, 488, 499, 550, 577, 624, 644, 648, 686, 788, 851, 855, 870, 882, 895, 917, 942, 973, 998, 1020, 1036, 1062, 1077, 1083, 1106, 1119, 1127, 1148, 1172, 1194, 1230, 1239, 1268, 1281, 1289, 1300, 1306, 1328, 1338, 1348, 1353, 1371, 1378, 1385, 1389, 1402, 1404, 1409, 1482, 1488, 1489, 1494, 1498, 1507, 2169, 2703, 2971, 3001, 3009, 3018, 3019, 3023, 3024, 3025, 3046, 3060, 3064, 3070, 3075, 3078, 3081, 3085, 3462
Zero-point energy: 170.9 kcal/mol
Entropy at 298.15 K (vibrations below 60 cm^-1 counted as 60): 460.8 J/(mol K)
Rotational constants (GHz): 1.053, 0.518, 0.389

31
C12H18S
C 4.1295 0.0801 -2.3303
C 3.2127 0.2450 -1.5640
C 2.0785 0.4362 -0.6618
C 1.2973 -0.8670 -0.4704
C 0.0950 -0.6826 0.4484
C -0.6876 -1.9858 0.5866
C -1.9258 -1.8232 1.4599
C -2.8260 -0.7168 0.9223
C -2.0570 0.5938 0.8065
C -0.8177 0.4334 -0.0694
C -0.0601 1.7478 -0.2869
S 0.4118 2.4675 1.3317
C 1.1507 1.5345 -1.1897
H 4.9428 -0.0638 -2.9971
H 2.4632 0.7542 0.3105
H 0.9521 -1.2159 -1.4493
H 1.9599 -1.6385 -0.0742
H 0.4568 -0.3922 1.4421
H -0.0334 -2.7620 0.9896
H -0.9921 -2.3171 -0.4123
H -2.4727 -2.7657 1.5166
H -1.6177 -1.5717 2.4791
H -3.6956 -0.5854 1.5677
H -3.2020 -1.0060 -0.0638
H -1.7557 0.9197 1.8059
H -2.6940 1.3825 0.3995
H -1.1553 0.1271 -1.0699
H -0.7385 2.4600 -0.7579
H 1.0834 3.5070 0.8244
H 1.7059 2.4650 -1.3132
H 0.7918 1.2397 -2.1805

### C#C[C@@H]1C[C@H]2CCCC[C@@H]2[C@@H](S)C1, C12H18S

Harmonic vibrations (cm^-1): 66, 84, 97, 157, 182, 200, 209, 268, 301, 319, 339, 356, 393, 398, 442, 454, 491, 541, 566, 646, 649, 682, 763, 789, 817, 847, 867, 873, 892, 924, 947, 955, 992, 1012, 1027, 1053, 1075, 1081, 1112, 1129, 1146, 1151, 1174, 1188, 1226, 1235, 1251, 1265, 1294, 1301, 1315, 1325, 1336, 1353, 1364, 1372, 1375, 1383, 1386, 1391, 1398, 1406, 1480, 1487, 1492, 1494, 1496, 1508, 2166, 2687, 2963, 2995, 3006, 3008, 3018, 3021, 3023, 3024, 3040, 3048, 3062, 3074, 3078, 3079, 3098, 3103, 3460
Zero-point energy: 170.9 kcal/mol
Entropy at 298.15 K (vibrations below 60 cm^-1 counted as 60): 460.6 J/(mol K)
Rotational constants (GHz): 0.796, 0.641, 0.422

31
C12H18S
C -0.2857 1.0596 3.6759
C -0.0582 0.0834 3.0049
C 0.2048 -1.0916 2.1688
C 1.2694 -0.7922 1.1089
C 0.7771 0.2119 0.0768
C 1.8584 0.5044 -0.9596
C 1.3968 1.5252 -1.9912
C 0.1066 1.0676 -2.6593
C -0.9751 0.7737 -1.6266
C -0.5145 -0.2647 -0.6071
C -1.5842 -0.5870 0.4414
S -3.1494 -1.1815 -0.2747
C -1.0797 -1.5777 1.4847
H -0.4797 1.9141 4.2755
H 0.5669 -1.8873 2.8235
H 1.5233 -1.7302 0.6050
H 2.1782 -0.4223 1.5864
H 0.5431 1.1486 0.5987
H 2.7616 0.8522 -0.4531
H 2.1207 -0.4306 -1.4673
H 1.2236 2.4846 -1.4948
H 2.1765 1.6892 -2.7363
H 0.3037 0.1602 -3.2386
H -0.2460 1.8213 -3.3646
H -1.2258 1.6966 -1.0910
H -1.8871 0.4342 -2.1153
H -0.2839 -1.1988 -1.1409
H -1.8725 0.3419 0.9435
H -2.6475 -2.3133 -0.7863
H -1.8578 -1.7627 2.2238
H -0.8635 -2.5288 0.9891